**Deprotonation enthalpies of O=C1CC(C2CC2)CCN1S (calculated, gas phase, 298.15 K, ±0.02 eV)**

| ion formed | atom | deprotonation enthalpy (eV) |
| --- | --- | --- |
| O=C1CC(C2CC2)CCN1[S-] | S | 14.880 |